A distorted molecule, calculated positions (Å) and forces (eV/Å, ±0.009). Atoms in the order of the SMILES, hydrogens last

## CSCCCC1CCC1

Energy above the relaxed shape: 0.477 eV

atom x y z Fx Fy Fz
C1 3.114 1.609 -0.053 1.288 0.297 -2.879
S2 2.155 1.847 -1.571 -0.124 -0.650 -0.050
C3 1.782 0.079 -1.960 -0.553 1.192 0.707
C4 0.880 -0.620 -0.951 -0.323 1.890 -0.419
C5 -0.513 0.019 -0.876 -0.725 -2.631 -0.746
C6 -1.371 -0.733 0.150 -0.656 -0.377 -0.633
C7 -1.012 -0.652 1.628 1.304 -1.671 0.983
C8 -2.507 -0.598 1.993 0.469 0.967 0.869
C9 -2.761 -0.159 0.575 0.009 1.680 -1.766
H10 3.535 2.556 0.150 0.261 1.087 0.495
H11 3.957 0.964 -0.281 -0.088 -0.357 0.207
H12 2.514 1.278 0.699 -1.412 -0.970 2.186
H13 1.312 0.137 -2.924 -0.198 -0.117 -0.491
H14 2.709 -0.426 -2.042 0.993 -0.502 -0.211
H15 0.777 -1.619 -1.264 -0.087 -1.484 -0.263
H16 1.359 -0.599 0.014 0.086 -0.122 0.464
H17 -1.019 -0.066 -1.887 0.577 0.223 0.962
H18 -0.442 1.026 -0.616 0.081 1.734 0.397
H19 -1.498 -1.807 -0.157 0.152 0.868 0.225
H20 -0.374 -1.495 2.048 -0.835 0.926 -0.380
H21 -0.492 0.260 1.849 0.176 0.682 0.137
H22 -2.874 -1.575 2.201 -0.404 -0.801 0.054
H23 -2.823 0.074 2.812 0.213 -0.298 -0.411
H24 -3.628 -0.505 0.029 -0.274 -0.261 0.049
H25 -2.748 0.973 0.420 0.070 -1.308 0.516